Conformers, calculated (isolated molecules, atoms numbered as in the SMILES, hydrogens last, machine-learned potential, ±0.4 kJ/mol)

C[Si](C)(CCl)[C@H]1C[C@H]1[N+](=O)[O-]

conformer	shape	ΔE (kJ/mol)
1	C1-Si2-C4-Cl5 -60°; C1-Si2-C6-C7 -125°; C7-C8-N9-O10 -144°	0.00
2	C1-Si2-C4-Cl5 62°; C1-Si2-C6-C7 7°; C7-C8-N9-O10 -146°	0.66

C[Si](C)(CCl)[C@H]1CN[C@H](/C=N/[C@H]2CCc3[nH]cnc32)C1

conformer	shape	ΔE (kJ/mol)
1	C1-Si2-C4-Cl5 -63°; C1-Si2-C6-C7 173°; N8-C9-C10-N11 -6°; C10-N11-C12-C13 -123°; hydrogen bond N8-H···N11 2.15 Å	0.00
2	C1-Si2-C4-Cl5 -175°; C1-Si2-C6-C7 -49°; N8-C9-C10-N11 -6°; C10-N11-C12-C13 137°; hydrogen bond N8-H···N11 2.17 Å	0.37
3	C1-Si2-C4-Cl5 -60°; C1-Si2-C6-C7 65°; N8-C9-C10-N11 -5°; C10-N11-C12-C13 143°; hydrogen bond N8-H···N11 2.17 Å	2.17
4	C1-Si2-C4-Cl5 176°; C1-Si2-C6-C7 -171°; N8-C9-C10-N11 -5°; C10-N11-C12-C13 -122°; hydrogen bond N8-H···N11 2.15 Å	2.60
5	C1-Si2-C4-Cl5 61°; C1-Si2-C6-C7 -62°; N8-C9-C10-N11 -2°; C10-N11-C12-C13 167°; hydrogen bond N8-H···N11 2.17 Å	6.38

C[Si](C)(CCl)[C@H]1CN[C@H](/C=N/[C@@H]2CCc3[nH]cnc32)C1

conformer	shape	ΔE (kJ/mol)
1	C1-Si2-C4-Cl5 -56°; C1-Si2-C6-C7 59°; N8-C9-C10-N11 -11°; C10-N11-C12-C13 -148°; hydrogen bond N8-H···N11 2.23 Å	0.00
2	C1-Si2-C4-Cl5 50°; C1-Si2-C6-C7 36°; N8-C9-C10-N11 -15°; C10-N11-C12-C13 -162°; hydrogen bond N8-H···N11 2.20 Å	0.28
3	C1-Si2-C4-Cl5 -171°; C1-Si2-C6-C7 54°; N8-C9-C10-N11 -7°; C10-N11-C12-C13 -140°; hydrogen bond N8-H···N11 2.23 Å	2.83
4	C1-Si2-C4-Cl5 67°; C1-Si2-C6-C7 72°; N8-C9-C10-N11 -7°; C10-N11-C12-C13 -146°; hydrogen bond N8-H···N11 2.17 Å	3.04
5	C1-Si2-C4-Cl5 -60°; C1-Si2-C6-C7 170°; N8-C9-C10-N11 0°; C10-N11-C12-C13 -147°	5.35

C[Si](C)(CCl)[C@H]1CN[C@H](/C=N\[C@H]2CCc3[nH]cnc32)C1

conformer	shape	ΔE (kJ/mol)
1	C1-Si2-C4-Cl5 -63°; C1-Si2-C6-C7 176°; N8-C9-C10-N11 16°; C10-N11-C12-C13 159°; hydrogen bond N8-H···N18 2.10 Å	0.00
2	C1-Si2-C4-Cl5 65°; C1-Si2-C6-C7 -166°; N8-C9-C10-N11 10°; C10-N11-C12-C13 160°; hydrogen bond N8-H···N18 2.13 Å	1.51
3	C1-Si2-C4-Cl5 177°; C1-Si2-C6-C7 -60°; N8-C9-C10-N11 -174°; C10-N11-C12-C13 179°	1.74
4	C1-Si2-C4-Cl5 58°; C1-Si2-C6-C7 -53°; N8-C9-C10-N11 165°; C10-N11-C12-C13 166°	5.45